Calculated conformers (isolated molecules, atoms numbered as in the SMILES, hydrogens last, from a machine-learned potential, ±0.1 kcal/mol)

CSCNC(=O)CC(C)C

conformer,shape,relative energy (kcal/mol)
1,C1-S2-C3-N4 -65°; S2-C3-N4-C5 108°; C3-N4-C5-O6 4°; N4-C5-C7-C8 145°; C5-C7-C8-C9 -63°,0.00
2,C1-S2-C3-N4 -66°; S2-C3-N4-C5 104°; C3-N4-C5-O6 7°; N4-C5-C7-C8 -127°; C5-C7-C8-C9 -173°,0.09
3,C1-S2-C3-N4 -66°; S2-C3-N4-C5 100°; C3-N4-C5-O6 8°; N4-C5-C7-C8 -145°; C5-C7-C8-C9 -171°,0.17
4,C1-S2-C3-N4 -65°; S2-C3-N4-C5 105°; C3-N4-C5-O6 5°; N4-C5-C7-C8 -105°; C5-C7-C8-C9 -68°,1.38

CSCNC(=O)CC1CC1

conformer,shape,relative energy (kcal/mol)
1,C1-S2-C3-N4 -64°; S2-C3-N4-C5 102°; C3-N4-C5-O6 9°; N4-C5-C7-C8 109°; C5-C7-C8-C9 -85°,0.00
2,C1-S2-C3-N4 -64°; S2-C3-N4-C5 101°; C3-N4-C5-O6 10°; N4-C5-C7-C8 84°; C5-C7-C8-C9 144°,0.28
3,C1-S2-C3-N4 66°; S2-C3-N4-C5 -115°; C3-N4-C5-O6 -1°; N4-C5-C7-C8 -127°; C5-C7-C8-C9 25°,1.70

CSCNC(=O)CC=O

conformer,shape,relative energy (kcal/mol)
1,C1-S2-C3-N4 65°; S2-C3-N4-C5 -103°; C3-N4-C5-O6 -4°; N4-C5-C7-C8 -9°; C5-C7-C8-O9 5°; hydrogen bond N4-H···O9 1.95 Å,0.00
2,C1-S2-C3-N4 -65°; S2-C3-N4-C5 104°; C3-N4-C5-O6 4°; N4-C5-C7-C8 20°; C5-C7-C8-O9 -13°; hydrogen bond N4-H···O9 1.95 Å,0.02
3,C1-S2-C3-N4 65°; S2-C3-N4-C5 -105°; C3-N4-C5-O6 -6°; N4-C5-C7-C8 -123°; C5-C7-C8-O9 131°,0.96
4,C1-S2-C3-N4 66°; S2-C3-N4-C5 -105°; C3-N4-C5-O6 -5°; N4-C5-C7-C8 120°; C5-C7-C8-O9 -135°,1.10